## Geometry, computed (isolated molecules, Å, at the energy minimum)

### CC(C)(C)c1occ2cccc(O[C@]34CCN[C@H]3CCC[C@H]4F)c12, C20H26FNO2

50
CC(C)(C)c1occ2cccc(O[C@]34CCN[C@H]3CCC[C@H]4F)c12
C 0.5792 1.4306 -0.0705
O -1.5603 2.6791 2.6125
H 1.3735 5.1577 0.9947
H -3.3444 -0.9052 0.8564
H -1.0589 -1.4117 -1.6588
C 0.8819 -0.5925 -1.4246
F 3.0706 -1.3789 -1.9782
C -2.7803 0.0173 0.7068
H 2.0134 -3.6802 -1.3021
H -0.2580 -2.8826 -3.4134
H -0.6141 -0.5280 3.3580
C -0.0309 -1.8079 -1.6817
H 1.5703 -4.1166 0.3455
H -3.7685 1.3836 2.8621
C -1.2361 1.6421 1.7956
C -2.0381 0.3814 1.9971
H -3.4820 0.8067 0.4359
C 2.2786 -0.9777 -0.9031
H 0.2936 0.9880 -2.7812
C 0.9150 0.0956 -2.8068
N 0.3703 -2.1921 -3.0252
H -0.6521 -0.6613 -4.1011
H 0.9765 -1.0408 -4.6834
H 2.6548 4.0260 -0.7827
H -1.6680 -1.6820 2.5291
C -0.7563 3.7335 2.3487
H 2.1652 1.7357 -1.4546
C 2.2659 -2.0914 0.1202
C 0.3603 -0.9477 -3.7916
C -0.1921 2.0425 0.9809
C 1.5721 2.1594 -0.6621
H 3.3004 -2.3236 0.3734
H -3.6345 -0.3390 3.2330
H -0.4196 -2.6634 0.2357
C 1.5288 -3.3183 -0.3954
H -2.5947 0.8294 4.0560
H 1.9249 0.3882 -3.0792
C 0.1148 3.4076 1.3506
C -3.0702 0.5853 3.1076
O 0.2211 0.1548 -0.3896
C 0.0815 -2.9534 -0.6902
H -0.3318 -0.9154 1.6565
H -2.0863 -0.1273 -0.1161
C 1.1560 4.1395 0.7076
H -0.4654 -3.8112 -1.0883
H -0.9203 4.6181 2.9347
C 1.8559 3.5097 -0.2691
H 2.7526 -0.0905 -0.4855
C -1.0994 -0.7578 2.4090
H 1.7849 -1.7151 1.0268

Rotational constants (GHz): 0.382, 0.193, 0.155

### CC(C)(C)c1occ2cccc(O[C@]34CCN[C@@H]3CCC[C@@H]4F)c12, C20H26FNO2

50
CC(C)(C)c1occ2cccc(O[C@]34CCN[C@@H]3CCC[C@@H]4F)c12
H 1.9786 1.6131 -1.1652
H -2.2345 -0.3709 2.6384
H 3.8290 -2.9902 0.7107
C -0.5876 0.5242 -2.4871
H 2.5171 -0.5899 -1.9487
H -1.6479 2.8425 0.8664
C 0.3590 0.5396 2.4381
H 0.0194 3.0729 1.4008
C 1.1614 -0.3385 1.7297
C 1.5991 1.3877 -2.1637
H -1.5425 1.3333 4.2722
F 0.4449 -3.0048 -2.0171
C -0.7076 2.3272 1.0754
H -0.6366 0.3014 -3.5642
H -1.9964 0.6624 -0.8844
O 0.2006 -0.4364 -0.4571
H 2.1956 1.9469 -2.8833
C 0.3032 -0.5798 -1.8878
C 2.1014 -1.8473 0.0975
H -0.6321 2.7571 3.7654
H -3.5908 -0.9841 -1.8199
H -0.0003 2.4252 -2.9690
H -2.3032 2.5445 3.2329
H -2.9319 0.8182 1.5302
H -1.6606 -2.0879 -0.7487
N 0.1666 1.7509 -2.2373
H -2.5958 1.2777 -2.4159
C 1.9727 -0.0952 3.8161
C -2.0050 0.4835 -1.9558
C -0.9213 1.2900 2.1811
C -2.6103 -0.8833 -2.2842
H 3.9662 -2.0054 2.9721
H -0.3508 1.8835 0.1505
C 3.1150 -2.2440 1.0302
C -1.3701 2.0227 3.4471
H 1.6888 -0.3379 -3.4871
H -2.7665 -0.9539 -3.3647
C -0.3049 -1.8886 -2.3732
H -0.3086 -1.8667 -3.4660
H -2.1180 -2.9924 -2.1899
C -2.0159 0.2869 1.7965
C 2.2049 -0.7565 2.6459
C 1.1662 -0.8996 0.3999
C 3.1953 -1.7110 2.2748
H 2.0841 -2.3310 -0.8624
C -1.7152 -2.0433 -1.8370
C 1.6599 -0.1221 -2.4176
H 2.4647 -0.0772 4.7702
O 0.8700 0.6746 3.6908
H -1.7094 -0.3276 0.9544

Rotational constants (GHz): 0.346, 0.225, 0.176

### COC1(/C=N/c2c(B(O)OCSC)nnc3ccccc23)CC1, C15H18BN3O3S

41
COC1(/C=N/c2c(B(O)OCSC)nnc3ccccc23)CC1
O -1.3791 -1.3005 -3.4141
H -0.9521 0.1057 4.0691
O -1.8758 -1.0200 -1.1234
H -4.7653 1.9927 -0.3673
C -1.0891 0.5225 1.9160
H -1.8591 -1.5117 1.5721
C -0.7526 -0.3335 3.1034
H -2.9184 -0.4461 2.6378
C 4.6625 -0.5565 -2.1289
H 5.4361 -0.0584 1.1310
B -0.9774 -1.0428 -2.1480
C 4.8163 -0.2172 0.2598
H -3.3711 -1.8927 -2.2670
H -1.3055 3.6581 2.7188
C -0.2631 0.4431 0.6950
N 0.5913 -0.4818 0.5193
N 1.2572 -0.9430 -3.0875
S -4.1115 0.2936 -1.8646
H -0.5957 -1.2916 -3.9831
C 2.6475 -0.5067 -0.7480
O -1.6869 1.7630 2.1302
C 1.2340 -0.5783 -0.7143
C -3.2522 -1.2157 -1.4241
N 2.5444 -0.8531 -3.1602
C 3.2553 -0.6421 -2.0113
H -3.7101 -1.6421 -0.5339
H -0.4613 1.2076 -0.0623
H 6.5009 -0.2791 -1.0944
C 5.4254 -0.3460 -1.0113
C -1.9380 -0.6727 2.2466
H 2.9799 -0.2019 1.3617
H 5.0960 -0.6614 -3.1128
C -0.7568 2.7306 2.5882
H -3.2570 1.2568 0.1892
H 0.1276 -0.9527 3.0194
C 3.4544 -0.2937 0.3956
H 0.0454 2.8865 1.8623
H -0.3165 2.4264 3.5400
C 0.5664 -0.8155 -1.9052
C -4.2364 1.0520 -0.2342
H -4.8094 0.4182 0.4402

Rotational constants (GHz): 0.339, 0.172, 0.124